**Calculated electron affinities of radicals (gas phase, 298.15 K, machine-learned potential, ±1.9 kJ/mol)**

radical: anion | electron affinity (kJ/mol)
CCCC=NC[S]: CCCC=NC[S-] | 212
CCCN=C[CH]C(=O)OC: CCCN=C[CH-]C(=O)OC | 219
CCCN=C[CH]C#N: CCCN=C[CH-]C#N | 229